# Torsional profiles of O=C(Cl)Cc1ccc(Cl)cc1 (calculated, gas phase, the rest relaxed at each angle, atoms numbered as in the SMILES, hydrogens last, ±0.004 eV)

O1-C2-C4-C5 angle (degrees): energy (eV)
- 0: 0.010
- 60: 0.051
- 120: 0.007
- 180: 0.082
- 240: 0.007
- 300: 0.051